Effects of one substituent (calculated, isolated molecules, 298.15 K, machine-learned potential, ±0.5 kcal/mol)

**Bond dissociation enthalpy**

substituent	molecule	product	bond dissociation enthalpy (kcal/mol)
ethynyl	C#CCS(=O)(=O)NCN	C#C[CH2] + NCN[S](=O)=O	60.0
vinyl	C=CCS(=O)(=O)NCN	[CH2]C=C + NCN[S](=O)=O	60.5
cyano	N#CCS(=O)(=O)NCN	[CH2]C#N + NCN[S](=O)=O	62.9
phenyl	NCNS(=O)(=O)Cc1ccccc1	NCN[S](=O)=O + [CH2]c1ccccc1	63.4
formyl	NCNS(=O)(=O)CC=O	NCN[S](=O)=O + [CH2]C=O	64.4
dimethylamino	CN(C)CS(=O)(=O)NCN	[CH2]N(C)C + NCN[S](=O)=O	65.5
methylthio	CSCS(=O)(=O)NCN	[CH2]SC + NCN[S](=O)=O	66.3
carboxy	NCNS(=O)(=O)CC(=O)O	NCN[S](=O)=O + [CH2]C(=O)O	66.3
mercapto	NCNS(=O)(=O)CS	NCN[S](=O)=O + [CH2]S	67.5
acetyl	CC(=O)CS(=O)(=O)NCN	[CH2]C(C)=O + NCN[S](=O)=O	67.7
nitro	NCNS(=O)(=O)C[N+](=O)[O-]	NCN[S](=O)=O + [CH2][N+](=O)[O-]	67.7
amino	NCNS(=O)(=O)CN	NCN[S](=O)=O + [CH2]N	68.2
chloro	NCNS(=O)(=O)CCl	NCN[S](=O)=O + [CH2]Cl	68.4
methoxycarbonyl	COC(=O)CS(=O)(=O)NCN	[CH2]C(=O)OC + NCN[S](=O)=O	68.6
bromo	NCNS(=O)(=O)CBr	NCN[S](=O)=O + [CH2]Br	68.6
methoxy	COCS(=O)(=O)NCN	[CH2]OC + NCN[S](=O)=O	69.1
acetoxy	CC(=O)OCS(=O)(=O)NCN	[CH2]OC(C)=O + NCN[S](=O)=O	69.8
trifluoromethyl	NCNS(=O)(=O)CC(F)(F)F	NCN[S](=O)=O + [CH2]C(F)(F)F	70.1
fluoro	NCNS(=O)(=O)CF	NCN[S](=O)=O + [CH2]F	70.4
carbamoyl	NCNS(=O)(=O)CC(N)=O	NCN[S](=O)=O + [CH2]C(N)=O	71.0
hydroxy	NCNS(=O)(=O)CO	NCN[S](=O)=O + [CH2]O	71.2
cyclopropyl	NCNS(=O)(=O)CC1CC1	NCN[S](=O)=O + [CH2]C1CC1	72.0
tert-butyl	CC(C)(C)CS(=O)(=O)NCN	[CH2]C(C)(C)C + NCN[S](=O)=O	74.0
isopropyl	CC(C)CS(=O)(=O)NCN	[CH2]C(C)C + NCN[S](=O)=O	74.8
H	CS(=O)(=O)NCN	[CH3] + NCN[S](=O)=O	74.9
methyl	CCS(=O)(=O)NCN	[CH2]C + NCN[S](=O)=O	75.0
ethyl	CCCS(=O)(=O)NCN	[CH2]CC + NCN[S](=O)=O	75.2
hydroxymethyl	NCNS(=O)(=O)CCO	NCN[S](=O)=O + [CH2]CO	75.8
aminomethyl	NCCS(=O)(=O)NCN	[CH2]CN + NCN[S](=O)=O	75.8
benzyl	NCNS(=O)(=O)CCc1ccccc1	NCN[S](=O)=O + [CH2]Cc1ccccc1	75.9
methylsulfonyl	CS(=O)(=O)CS(=O)(=O)NCN	[CH2]S(C)(=O)=O + NCN[S](=O)=O	76.1

substituent	molecule	product	bond dissociation enthalpy (kcal/mol)
dimethylamino	CN(C)c1cccc(C(N)=O)c1	CN(C)c1c[c]cc(C(N)=O)c1 + [H]	112.4
tert-butyl	CC(C)(C)c1cccc(C(N)=O)c1	CC(C)(C)c1c[c]cc(C(N)=O)c1 + [H]	112.5
mercapto	NC(=O)c1cccc(S)c1	NC(=O)c1c[c]cc(S)c1 + [H]	112.6
benzyl	NC(=O)c1cccc(Cc2ccccc2)c1	NC(=O)c1c[c]cc(Cc2ccccc2)c1 + [H]	112.7
cyclopropyl	NC(=O)c1cccc(C2CC2)c1	NC(=O)c1c[c]cc(C2CC2)c1 + [H]	112.7
methylthio	CSc1cccc(C(N)=O)c1	CSc1c[c]cc(C(N)=O)c1 + [H]	112.8
2-oxopropyl	CC(=O)Cc1cccc(C(N)=O)c1	CC(=O)Cc1c[c]cc(C(N)=O)c1 + [H]	112.8
2-hydroxyethyl	NC(=O)c1cccc(CCO)c1	NC(=O)c1c[c]cc(CCO)c1 + [H]	112.8
H	carbamoylbenzene, NC(=O)c1ccccc1	NC(=O)c1c[c]ccc1 + [H]	112.9
bromo	NC(=O)c1cccc(Br)c1	NC(=O)c1c[c]cc(Br)c1 + [H]	113.0
methylsulfinyl	CS(=O)c1cccc(C(N)=O)c1	CS(=O)c1c[c]cc(C(N)=O)c1 + [H]	113.1
chloro	NC(=O)c1cccc(Cl)c1	NC(=O)c1c[c]cc(Cl)c1 + [H]	113.1
carbamoyl	NC(=O)c1cccc(C(N)=O)c1	NC(=O)c1c[c]cc(C(N)=O)c1 + [H]	113.1
ethynyl	C#Cc1cccc(C(N)=O)c1	C#Cc1c[c]cc(C(N)=O)c1 + [H]	113.1
methoxycarbonyl	COC(=O)c1cccc(C(N)=O)c1	COC(=O)c1c[c]cc(C(N)=O)c1 + [H]	113.1
carboxy	NC(=O)c1cccc(C(=O)O)c1	NC(=O)c1c[c]cc(C(=O)O)c1 + [H]	113.3
trifluoromethyl	NC(=O)c1cccc(C(F)(F)F)c1	NC(=O)c1c[c]cc(C(F)(F)F)c1 + [H]	113.5
cyano	N#Cc1cccc(C(N)=O)c1	N#Cc1c[c]cc(C(N)=O)c1 + [H]	113.6
nitro	NC(=O)c1cccc([N+](=O)[O-])c1	NC(=O)c1c[c]cc([N+](=O)[O-])c1 + [H]	113.7

**Hydrolysis of the C(=O)-O bond with O**

substituent	molecule	product	reaction enthalpy (kcal/mol)
dimethylamino	CN(C)CC(=O)OCC=O	CN(C)CC(=O)O + O=CCO	-0.1
chloro	O=CCOC(=O)CCl	O=C(O)CCl + O=CCO	0.6
hydroxy	O=CCOC(=O)CO	O=C(O)CO + O=CCO	0.6
trifluoromethyl	O=CCOC(=O)CC(F)(F)F	O=C(O)CC(F)(F)F + O=CCO	0.7
H	CC(=O)OCC=O	CC(=O)O + O=CCO	0.7
acetamido	CC(=O)NCC(=O)OCC=O	CC(=O)NCC(=O)O + O=CCO	0.8
fluoro	O=CCOC(=O)CF	O=C(O)CF + O=CCO	0.8
methyl	CCC(=O)OCC=O	CCC(=O)O + O=CCO	0.8
aminomethyl	NCCC(=O)OCC=O	NCCC(=O)O + O=CCO	0.8
amino	NCC(=O)OCC=O	NCC(=O)O + O=CCO	0.9
ethynyl	C#CCC(=O)OCC=O	C#CCC(=O)O + O=CCO	0.9
ethyl	CCCC(=O)OCC=O	CCCC(=O)O + O=CCO	0.9
cyclopropyl	O=CCOC(=O)CC1CC1	O=C(O)CC1CC1 + O=CCO	0.9
2-furyl	O=CCOC(=O)Cc1ccco1	O=C(O)Cc1ccco1 + O=CCO	0.9
vinyl	C=CCC(=O)OCC=O	C=CCC(=O)O + O=CCO	1.0
methylperoxy	COOCC(=O)OCC=O	COOCC(=O)O + O=CCO	1.0
isopropyl	CC(C)CC(=O)OCC=O	CC(C)CC(=O)O + O=CCO	1.0
hydroxymethyl	O=CCOC(=O)CCO	O=C(O)CCO + O=CCO	1.0
nitro	O=CCOC(=O)C[N+](=O)[O-]	O=C(O)C[N+](=O)[O-] + O=CCO	1.0
methoxy	COCC(=O)OCC=O	COCC(=O)O + O=CCO	1.1
carboxy	O=CCOC(=O)CC(=O)O	O=C(O)CC(=O)O + O=CCO	1.1
methylthio	CSCC(=O)OCC=O	CSCC(=O)O + O=CCO	1.1
azidocarbonyl	[N-]=[N+]=NC(=O)CC(=O)OCC=O	O=CCO + [N-]=[N+]=NC(=O)CC(=O)O	1.1
benzyl	O=CCOC(=O)CCc1ccccc1	O=C(O)CCc1ccccc1 + O=CCO	1.1
azido	[N-]=[N+]=NCC(=O)OCC=O	O=CCO + [N-]=[N+]=NCC(=O)O	1.1
formyl	O=CCOC(=O)CC=O	O=CCC(=O)O + O=CCO	1.2
mercapto	O=CCOC(=O)CS	O=C(O)CS + O=CCO	1.2
phenyl	O=CCOC(=O)Cc1ccccc1	O=C(O)Cc1ccccc1 + O=CCO	1.2
nitrooxy	O=CCOC(=O)CO[N+](=O)[O-]	O=C(O)CO[N+](=O)[O-] + O=CCO	1.2
cyano	N#CCC(=O)OCC=O	N#CCC(=O)O + O=CCO	1.3
4-aminophenyl	Nc1ccc(CC(=O)OCC=O)cc1	Nc1ccc(CC(=O)O)cc1 + O=CCO	1.3
bromo	O=CCOC(=O)CBr	O=C(O)CBr + O=CCO	1.4
acetyl	CC(=O)CC(=O)OCC=O	CC(=O)CC(=O)O + O=CCO	1.5
methylsulfonyl	CS(=O)(=O)CC(=O)OCC=O	CS(=O)(=O)CC(=O)O + O=CCO	1.6
carbamoyl	NC(=O)CC(=O)OCC=O	NC(=O)CC(=O)O + O=CCO	1.6
tert-butyl	CC(C)(C)CC(=O)OCC=O	CC(C)(C)CC(=O)O + O=CCO	1.6